**Bond dissociation enthalpy by substituent, computed (isolated molecules, 298.15 K, from a machine-learned potential, ±2 kJ/mol)**

| substituent | molecule | product | bond dissociation enthalpy (kJ/mol) |
| --- | --- | --- | --- |
| aminomethyl | COC(=O)c1cocc1CN | COC(=O)c1co[c]c1CN + [H] | 505 |
| cyano | COC(=O)c1cocc1C#N | COC(=O)c1co[c]c1C#N + [H] | 509 |
| chloro | COC(=O)c1cocc1Cl | COC(=O)c1co[c]c1Cl + [H] | 510 |
| amino | COC(=O)c1cocc1N | COC(=O)c1co[c]c1N + [H] | 492 |
| bromo | COC(=O)c1cocc1Br | COC(=O)c1co[c]c1Br + [H] | 511 |
| acetamido | COC(=O)c1cocc1NC(C)=O | COC(=O)c1co[c]c1NC(C)=O + [H] | 512 |
| isopropyl | COC(=O)c1cocc1C(C)C | COC(=O)c1co[c]c1C(C)C + [H] | 503 |
| hydroxymethyl | COC(=O)c1cocc1CO | COC(=O)c1co[c]c1CO + [H] | 506 |
| dimethylamino | COC(=O)c1cocc1N(C)C | COC(=O)c1co[c]c1N(C)C + [H] | 491 |
| nitro | COC(=O)c1cocc1[N+](=O)[O-] | COC(=O)c1co[c]c1[N+](=O)[O-] + [H] | 513 |
| carbamoyl | COC(=O)c1cocc1C(N)=O | COC(=O)c1co[c]c1C(N)=O + [H] | 512 |
| acetyl | COC(=O)c1cocc1C(C)=O | COC(=O)c1co[c]c1C(C)=O + [H] | 507 |